Computed enthalpies of homolysis (gas phase, 298.15 K, machine-learned potential, ±1.9 kJ/mol)

C=CC(CC)OC=N:

bond,radicals formed,enthalpy of homolysis (kJ/mol)
C-O,C=C[CH]CC + N=C[O],285.5
C-C,C=C[CH]OC=N + [CH2]C (ethyl radical),308.3
C-H,C=C[C](CC)OC=N + [H] (hydrogen atom),355.7
C-C,[CH2]C(C=C)OC=N + [CH3] (methyl radical),380.6
C-O,C=CC([O])CC + [CH]=N,412.4
N-H,C=CC(CC)OC=[N] + [H] (hydrogen atom),413.2
C-C,[CH]=C (vinyl radical) + CC[CH]OC=N,413.2
C-H,C=CC([CH]C)OC=N + [H] (hydrogen atom),415.2
C-H,C=CC(CC)O[C]=N + [H] (hydrogen atom),420.7
C-H,[CH2]CC(C=C)OC=N + [H] (hydrogen atom),425.2
C-H,C=[C]C(CC)OC=N + [H] (hydrogen atom),457.7
C-H,[CH]=CC(CC)OC=N + [H] (hydrogen atom),466.0

C=CC(CCl)OC=N:

bond,radicals formed,enthalpy of homolysis (kJ/mol)
C-O,C=C[CH]CCl + N=C[O],281.8
C-C,C=C[CH]OC=N + [CH2]Cl,301.7
C-H,C=C[C](CCl)OC=N + [H] (hydrogen atom),354.2
C-Cl,[CH2]C(C=C)OC=N + [Cl] (chlorine atom),355.2
C-C,[CH]=C (vinyl radical) + N=CO[CH]CCl,405.0
C-H,C=CC([CH]Cl)OC=N + [H] (hydrogen atom),410.0
N-H,C=CC(CCl)OC=[N] + [H] (hydrogen atom),414.6
C-O,C=CC([O])CCl + [CH]=N,416.8
C-H,C=CC(CCl)O[C]=N + [H] (hydrogen atom),423.9
C-H,C=[C]C(CCl)OC=N + [H] (hydrogen atom),459.5
C-H,[CH]=CC(CCl)OC=N + [H] (hydrogen atom),465.8

C=CC(CO)OC=N:

bond,radicals formed,enthalpy of homolysis (kJ/mol)
C-O,C=C[CH]CO + N=C[O],294.2
C-C,C=C[CH]OC=N + [CH2]O,303.8
C-H,C=C[C](CO)OC=N + [H] (hydrogen atom),351.6
C-H,C=CC([CH]O)OC=N + [H] (hydrogen atom),381.3
C-O,[CH2]C(C=C)OC=N + [OH] (hydroxyl radical),404.9
C-O,C=CC([O])CO + [CH]=N,412.9
C-C,[CH]=C (vinyl radical) + N=CO[CH]CO,419.5
N-H,C=CC(CO)OC=[N] + [H] (hydrogen atom),421.0
C-H,C=CC(CO)O[C]=N + [H] (hydrogen atom),427.5
O-H,C=CC(C[O])OC=N + [H] (hydrogen atom),447.4
C-H,C=[C]C(CO)OC=N + [H] (hydrogen atom),459.1
C-H,[CH]=CC(CO)OC=N + [H] (hydrogen atom),468.2